**Calculated effects of one substituent (gas phase, 298.15 K, from a machine-learned potential, ±0.6 kcal/mol)**

Bond dissociation enthalpy

| substituent | molecule | product | bond dissociation enthalpy (kcal/mol) |
| --- | --- | --- | --- |
| tert-butyl | CC(=O)OCNC(=O)C(N)C(C)(C)C | CC(=O)OC[NH] + CC(C)(C)C(N)[C]=O | 98.6 |
| carbamoyl | CC(=O)OCNC(=O)C(N)C(N)=O | CC(=O)OC[NH] + NC(=O)C(N)[C]=O | 104.0 |
| methylsulfonyl | CC(=O)OCNC(=O)C(N)S(C)(=O)=O | CC(=O)OC[NH] + CS(=O)(=O)C(N)[C]=O | 102.6 |
| benzyl | CC(=O)OCNC(=O)C(N)Cc1ccccc1 | CC(=O)OC[NH] + NC([C]=O)Cc1ccccc1 | 100.3 |
| vinyl | C=CC(N)C(=O)NCOC(C)=O | C=CC(N)[C]=O + CC(=O)OC[NH] | 99.9 |

Proton affinity

| substituent | molecule | product | proton affinity (kcal/mol) |
| --- | --- | --- | --- |
| fluoro | CS(=O)(=O)c1ccc(F)nc1 | CS(=O)(=O)c1ccc(F)[nH+]c1 | 203.6 |
| acetamido | CC(=O)Nc1ccc(S(C)(=O)=O)cn1 | CC(=O)Nc1ccc(S(C)(=O)=O)c[nH+]1 | 221.4 |
| isopropyl | CC(C)c1ccc(S(C)(=O)=O)cn1 | CC(C)c1ccc(S(C)(=O)=O)c[nH+]1 | 220.2 |
| methylthio | CSc1ccc(S(C)(=O)=O)cn1 | CSc1ccc(S(C)(=O)=O)c[nH+]1 | 216.0 |
| vinyl | C=Cc1ccc(S(C)(=O)=O)cn1 | C=Cc1ccc(S(C)(=O)=O)c[nH+]1 | 217.3 |